## Effects of one substituent, calculated (gas phase, 298.15 K, machine-learned potential, ±0.5 kcal/mol)

### Bond dissociation enthalpy

substituent	molecule	product	bond dissociation enthalpy (kcal/mol)
methylthio	CSCNCF	CSC[N]CF + [H]	99.5
methylsulfonyl	CS(=O)(=O)CNCF	CS(=O)(=O)C[N]CF + [H]	100.5
cyano	N#CCNCF	N#CC[N]CF + [H]	101.3
chloro	FCNCCl	FC[N]CCl + [H]	101.5
hydroxy	OCNCF	OC[N]CF + [H]	102.5
acetoxy	CC(=O)OCNCF	CC(=O)OC[N]CF + [H]	104.3
methoxycarbonyl	COC(=O)CNCF	COC(=O)C[N]CF + [H]	101.8
carbamoyl	NC(=O)CNCF	NC(=O)C[N]CF + [H]	98.3
phenyl	FCNCc1ccccc1	FC[N]Cc1ccccc1 + [H]	100.1
methyl	CCNCF	CC[N]CF + [H]	99.5
benzyl	FCNCCc1ccccc1	FC[N]CCc1ccccc1 + [H]	100.1
isopropyl	CC(C)CNCF	CC(C)C[N]CF + [H]	98.9
acetamido	CC(=O)NCNCF	CC(=O)NC[N]CF + [H]	102.6
trifluoromethyl	FCNCC(F)(F)F	FC[N]CC(F)(F)F + [H]	100.2
carboxy	O=C(O)CNCF	O=C(O)C[N]CF + [H]	101.1
acetyl	CC(=O)CNCF	CC(=O)C[N]CF + [H]	101.1
nitro	O=[N+]([O-])CNCF	O=[N+]([O-])C[N]CF + [H]	104.0
ethynyl	C#CCNCF	C#CC[N]CF + [H]	100.5
formyl	O=CCNCF	O=CC[N]CF + [H]	101.2
tert-butyl	CC(C)(C)CNCF	CC(C)(C)C[N]CF + [H]	98.3

### Deprotonation enthalpy

substituent	molecule	product	deprotonation enthalpy (kcal/mol)
ethynyl	C#CC(O)CC(C)=O	C#CC([O-])CC(C)=O	359.0
vinyl	C=CC(O)CC(C)=O	C=CC([O-])CC(C)=O	363.0
methoxycarbonyl	COC(=O)C(O)CC(C)=O	COC(=O)C([O-])CC(C)=O	361.7
benzyl	CC(=O)CC(O)Cc1ccccc1	CC(=O)CC([O-])Cc1ccccc1	360.7
carbamoyl	CC(=O)CC(O)C(N)=O	CC(=O)CC([O-])C(N)=O	353.1
fluoro	CC(=O)CC(O)F	CC(=O)CC([O-])F	349.2
ethyl	CCC(O)CC(C)=O	CCC([O-])CC(C)=O	366.7
4-aminophenyl	CC(=O)CC(O)c1ccc(N)cc1	CC(=O)CC([O-])c1ccc(N)cc1	360.8
isopropenyl	C=C(C)C(O)CC(C)=O	C=C(C)C([O-])CC(C)=O	361.7
4-pyridyl	CC(=O)CC(O)c1ccncc1	CC(=O)CC([O-])c1ccncc1	354.0
2-hydroxyethyl	CC(=O)CC(O)CCO	CC(=O)CC([O-])CCO	351.9
2-thienyl	CC(=O)CC(O)c1cccs1	CC(=O)CC([O-])c1cccs1	356.2
2-oxopropyl	CC(=O)CC(O)CC(C)=O	CC(=O)CC([O-])CC(C)=O	356.5
dimethylphosphino	CC(=O)CC(O)P(C)C	CC(=O)CC([O-])P(C)C	356.1
methylsulfonyl	CC(=O)CC(O)S(C)(=O)=O	CC(=O)CC([O-])S(C)(=O)=O	341.9
cyclopropyl	CC(=O)CC(O)C1CC1	CC(=O)CC([O-])C1CC1	362.3
cyclobutyl	CC(=O)CC(O)C1CCC1	CC(=O)CC([O-])C1CCC1	362.8
acetamido	CC(=O)CC(O)NC(C)=O	CC(=O)CC([O-])NC(C)=O	354.7
phenyl	CC(=O)CC(O)c1ccccc1	CC(=O)CC([O-])c1ccccc1	358.8
acetyl	CC(=O)CC(O)C(C)=O	CC(=O)CC([O-])C(C)=O	357.5

### Proton affinity

substituent	molecule	product	proton affinity (kcal/mol)
mercapto	NC(=O)CC(N)CS	NC(=O)CC([NH3+])CS	229.9
hydroxy	NC(=O)CC(N)CO	NC(=O)CC([NH3+])CO	232.9
vinyl	C=CCC(N)CC(N)=O	C=CCC([NH3+])CC(N)=O	232.9
ethynyl	C#CCC(N)CC(N)=O	C#CCC([NH3+])CC(N)=O	231.2
aminomethyl	NCCC(N)CC(N)=O	NCCC([NH3+])CC(N)=O	243.1
ethyl	CCCC(N)CC(N)=O	CCCC([NH3+])CC(N)=O	232.6
dimethylamino	CN(C)CC(N)CC(N)=O	CN(C)CC([NH3+])CC(N)=O	238.7
H	CC(N)CC(N)=O	CC([NH3+])CC(N)=O	231.1
methyl	CCC(N)CC(N)=O	CCC([NH3+])CC(N)=O	232.0
chloro	NC(=O)CC(N)CCl	NC(=O)CC([NH3+])CCl	227.8
methylthio	CSCC(N)CC(N)=O	CSCC([NH3+])CC(N)=O	232.6
methoxy	COCC(N)CC(N)=O	COCC([NH3+])CC(N)=O	234.3
bromo	NC(=O)CC(N)CBr	NC(=O)CC([NH3+])CBr	228.2
benzyl	NC(=O)CC(N)CCc1ccccc1	NC(=O)CC([NH3+])CCc1ccccc1	235.2
cyclopropyl	NC(=O)CC(N)CC1CC1	NC(=O)CC([NH3+])CC1CC1	234.5
cyano	N#CCC(N)CC(N)=O	N#CCC([NH3+])CC(N)=O	223.1
methoxycarbonyl	COC(=O)CC(N)CC(N)=O	COC(=O)CC([NH3+])CC(N)=O	235.3
isopropyl	CC(C)CC(N)CC(N)=O	CC(C)CC([NH3+])CC(N)=O	232.6
amino	NCC(N)CC(N)=O	NCC([NH3+])CC(N)=O	236.3
formyl	NC(=O)CC(N)CC=O	NC(=O)CC([NH3+])CC=O	231.4